## Bonds broken and formed (computed, isolated molecules, 298.15 K, bond dissociation enthalpies in kcal/mol, ±0.5 kcal/mol)

Cc1ccnc(C#N)c1 + N (ammonia) → Cc1ccnc(N)c1 + C#N (hydrogen cyanide)
Broken: C-C in Cc1ccnc(C#N)c1 126.4, N-H in N (ammonia) 107.2
Formed: C-N in Cc1ccnc(N)c1 104.9, C-H in C#N (hydrogen cyanide) 126.3
ΔH = 233.6 - 231.2 = 2.4 kcal/mol